Distorted molecules: computed positions (Å), relaxed positions (Å), forces (kJ/mol/Å, ±0.9) and work on the way back, half of force times distance (kJ/mol); atoms in the order of the SMILES, hydrogens last

COC(=O)[C@H]1CC[C@H](c2ccc(F)cc2)C1=O:

atom x y z x0 y0 z0 Fx Fy Fz work
C1 -3.294 -2.737 2.790 -3.327 -2.699 2.754 -169.3 80.6 -109.0 6.3
O2 -2.852 -2.070 1.555 -2.871 -2.079 1.544 -23.2 -130.8 7.2 0.8
C3 -2.369 -0.852 1.703 -2.382 -0.846 1.705 -7.2 -9.7 -130.6 -0.1
O4 -2.371 -0.263 2.730 -2.368 -0.256 2.755 15.3 103.2 167.8 2.5
C5 -1.812 -0.275 0.407 -1.813 -0.304 0.422 12.7 -172.2 89.9 3.2
C6 -1.974 1.188 0.229 -1.973 1.201 0.232 -35.9 108.5 90.7 0.8
C7 -0.740 1.583 -0.583 -0.743 1.605 -0.587 -36.9 154.3 106.0 1.5
C8 0.357 0.769 0.058 0.392 0.791 0.041 184.9 38.1 -136.7 4.8
C9 1.652 0.631 -0.776 1.649 0.653 -0.763 -91.0 83.4 158.9 2.1
C10 2.791 1.304 -0.388 2.808 1.330 -0.392 183.5 75.4 -23.1 2.6
C11 4.003 1.254 -1.164 3.972 1.236 -1.148 -227.0 -28.9 91.8 4.5
C12 3.964 0.479 -2.287 3.955 0.447 -2.282 18.2 -44.9 -29.8 0.6
F13 5.086 0.342 -3.020 5.073 0.344 -3.019 -12.0 3.2 -8.8 0.1
C14 2.829 -0.233 -2.671 2.826 -0.247 -2.682 26.3 12.6 -30.0 0.0
C15 1.679 -0.122 -1.917 1.675 -0.137 -1.914 -15.9 -83.3 -64.7 0.6
C16 -0.289 -0.517 0.400 -0.288 -0.533 0.396 14.0 -166.0 32.0 1.3
O17 0.276 -1.577 0.614 0.257 -1.581 0.611 -71.1 101.9 -17.4 0.5
H18 -2.465 -2.816 3.460 -2.504 -2.798 3.455 29.1 -14.6 36.2 -0.8
H19 -4.119 -2.091 3.219 -4.115 -2.104 3.207 99.4 -87.1 -22.2 0.9
H20 -3.714 -3.719 2.455 -3.700 -3.673 2.457 58.6 92.8 35.9 2.6
H21 -2.210 -0.866 -0.405 -2.222 -0.869 -0.418 -14.8 -10.2 -38.3 0.4
H22 -1.982 1.667 1.247 -1.947 1.681 1.210 17.1 -32.3 -90.0 1.7
H23 -2.923 1.430 -0.236 -2.910 1.463 -0.252 -1.2 15.1 -17.3 0.4
H24 -0.876 1.298 -1.590 -0.864 1.310 -1.632 -7.2 -32.8 -122.1 2.3
H25 -0.566 2.682 -0.555 -0.548 2.675 -0.563 4.2 -76.3 -4.5 0.3
H26 0.635 1.230 0.985 0.632 1.242 1.011 9.3 28.7 72.8 1.1
H27 2.834 1.927 0.513 2.806 1.941 0.502 -27.2 -35.4 -31.7 0.3
H28 4.869 1.777 -0.852 4.876 1.755 -0.869 63.1 32.0 12.7 -0.2
H29 2.867 -0.849 -3.555 2.861 -0.861 -3.569 2.4 -2.5 -2.0 0.0
H30 0.799 -0.695 -2.172 0.793 -0.688 -2.210 1.8 -2.8 -23.7 0.4

Sum of the work: 41.4 kJ/mol. Energy above the relaxed shape: 41.4 kJ/mol

CC(C)[C@H]1N[C@@H]1N:

atom x y z x0 y0 z0 Fx Fy Fz work
C1 -1.949 -0.283 0.988 -2.036 -0.178 0.877 -424.4 309.7 -424.4 58.3
C2 -1.024 0.210 -0.199 -0.980 0.003 -0.206 189.1 -1219.3 299.7 129.3
C3 -1.134 1.420 -0.844 -1.122 1.350 -0.904 -10.4 181.9 -513.5 9.0
C4 0.378 -0.205 0.485 0.396 -0.139 0.385 -371.1 582.9 -7.2 16.3
N5 0.916 -1.471 0.692 0.851 -1.514 0.659 -229.1 -303.6 48.0 13.2
C6 1.379 -0.662 -0.314 1.522 -0.713 -0.371 659.4 -62.9 -619.9 66.4
N7 2.743 -0.121 -0.223 2.839 -0.238 -0.057 -218.2 -1477.1 440.7 112.5
H8 -3.138 -0.150 0.463 -3.041 -0.126 0.458 290.3 -72.8 183.1 12.7
H9 -1.840 -1.216 1.479 -1.914 -1.141 1.371 50.3 -83.2 -22.7 -3.8
H10 -1.898 0.530 1.651 -1.947 0.607 1.630 -17.8 85.0 149.8 2.1
H11 -1.024 -0.915 -0.966 -1.098 -0.797 -0.942 -46.4 340.3 137.2 23.4
H12 -0.305 1.456 -1.726 -0.380 1.467 -1.694 -192.3 10.4 182.5 10.2
H13 -2.177 1.500 -1.318 -2.112 1.456 -1.348 149.4 27.4 59.7 3.4
H14 -0.927 2.204 -0.196 -0.987 2.166 -0.192 10.4 176.6 104.6 -3.5
H15 0.705 0.617 1.112 0.672 0.614 1.117 9.5 -7.0 50.7 0.0
H16 1.465 -1.549 1.490 1.448 -1.498 1.479 110.8 9.3 141.8 -1.5
H17 1.278 -1.118 -1.366 1.330 -1.073 -1.376 -70.9 83.3 152.6 -0.7
H18 3.020 0.634 -0.446 3.019 0.648 -0.511 352.6 1229.7 -384.0 20.9
H19 3.544 -0.861 -0.348 3.540 -0.891 -0.379 -241.3 189.6 21.2 -2.7

Sum of the work: 465.6 kJ/mol. Energy above the relaxed shape: 484.7 kJ/mol

C=C(CC)CO/C=C/c1ccc([N+](=O)[O-])cc1:

atom x y z x0 y0 z0 Fx Fy Fz work
C1 0.958 3.394 -3.150 0.949 3.364 -3.201 41.0 -24.7 -184.1 4.9
C2 1.129 2.080 -2.977 1.106 2.067 -2.930 -54.2 -85.1 280.7 7.8
C3 1.793 1.009 -3.884 1.737 1.102 -3.892 -242.8 502.0 -128.1 30.7
C4 2.961 0.391 -3.343 2.971 0.405 -3.321 133.0 -130.1 296.1 3.0
C5 0.688 1.563 -1.578 0.682 1.526 -1.599 -67.2 -76.9 -230.8 4.0
O6 -0.116 0.339 -1.776 -0.127 0.372 -1.823 213.5 259.0 -192.5 7.6
C7 -0.547 -0.235 -0.725 -0.592 -0.255 -0.728 -317.5 -485.2 -0.4 12.0
C8 -0.440 0.009 0.580 -0.377 0.077 0.555 477.7 627.2 -492.8 42.5
C9 -0.877 -0.663 1.598 -0.925 -0.668 1.688 -371.7 -473.9 706.6 41.9
C10 -1.907 -1.654 1.479 -1.974 -1.591 1.567 -61.8 -16.6 250.5 12.6
C11 -2.457 -2.348 2.644 -2.448 -2.284 2.668 234.2 277.4 -143.6 8.2
C12 -1.930 -1.984 3.874 -1.877 -2.042 3.910 86.9 -65.3 94.2 5.9
N13 -2.375 -2.756 5.083 -2.381 -2.764 5.078 252.0 274.6 -24.1 -1.8
O14 -3.212 -3.556 4.844 -3.288 -3.567 4.901 -183.1 -202.9 79.9 10.4
O15 -1.816 -2.485 6.172 -1.866 -2.524 6.161 -111.5 -76.7 -113.7 4.9
C16 -0.840 -1.103 4.061 -0.852 -1.125 4.076 -97.6 -22.2 11.1 0.9
C17 -0.404 -0.413 2.961 -0.385 -0.445 2.961 4.1 -66.1 -174.1 1.1
H18 0.432 4.093 -2.502 0.477 4.035 -2.496 20.1 -47.0 3.8 1.8
H19 1.296 3.764 -4.125 1.293 3.785 -4.135 -8.2 34.5 41.5 0.2
H20 2.045 1.696 -4.744 2.002 1.641 -4.802 4.3 -109.1 25.4 2.2
H21 0.937 0.454 -4.188 0.997 0.348 -4.167 -17.6 -122.9 -31.8 5.7
H22 3.688 1.136 -3.037 3.721 1.133 -3.013 10.7 23.7 -0.1 0.1
H23 3.448 -0.228 -4.037 3.418 -0.249 -4.066 54.4 -94.7 -88.4 1.5
H24 2.772 -0.221 -2.407 2.716 -0.207 -2.457 3.6 50.2 -105.5 2.9
H25 0.051 2.228 -1.044 0.114 2.271 -1.039 -28.7 84.6 29.7 1.0
H26 1.553 1.334 -1.017 1.552 1.232 -1.003 85.2 -46.6 79.9 2.9
H27 -1.136 -1.186 -1.120 -1.186 -1.113 -1.011 101.6 175.3 121.0 10.5
H28 0.257 0.907 0.765 0.253 0.919 0.801 -108.7 -127.3 15.0 -0.3
H29 -2.470 -1.771 0.576 -2.441 -1.761 0.608 15.3 -17.3 -53.2 -0.7
H30 -3.254 -3.017 2.540 -3.254 -2.996 2.583 -83.6 -79.0 -4.1 -0.9
H31 -0.429 -0.975 5.076 -0.436 -0.959 5.056 -28.9 -0.6 -81.7 0.9
H32 0.432 0.238 3.047 0.419 0.269 3.074 45.4 61.7 13.5 0.8

Sum of the work: 225.1 kJ/mol. Energy above the relaxed shape: 220.1 kJ/mol